Calculated conformers (gas phase, atoms numbered as in the SMILES, hydrogens last, ±0.1 kcal/mol)

C=C[C@H](C)S/C=C/c1ccc(C)cc1:

conformer: shape | relative energy (kcal/mol)
- 1: C1-C2-C3-C4 -128°; C2-C3-S5-C6 -64°; C3-S5-C6-C7 -147°; C6-C7-C8-C9 11° | 0.00
- 2: C1-C2-C3-C4 -128°; C2-C3-S5-C6 -62°; C3-S5-C6-C7 -144°; C6-C7-C8-C9 14° | 0.01
- 3: C1-C2-C3-C4 10°; C2-C3-S5-C6 64°; C3-S5-C6-C7 142°; C6-C7-C8-C9 164° | 0.32
- 4: C1-C2-C3-C4 7°; C2-C3-S5-C6 64°; C3-S5-C6-C7 143°; C6-C7-C8-C9 -16° | 0.34
- 5: C1-C2-C3-C4 -125°; C2-C3-S5-C6 -62°; C3-S5-C6-C7 153°; C6-C7-C8-C9 -10° | 0.51

C=C[C@H](C)S/C=C\c1ccc(C)cc1:

- 1: C1-C2-C3-C4 -125°; C2-C3-S5-C6 -64°; C3-S5-C6-C7 -163°; C6-C7-C8-C9 -22° | 0.00
- 2: C1-C2-C3-C4 6°; C2-C3-S5-C6 62°; C3-S5-C6-C7 162°; C6-C7-C8-C9 -163° | 0.46
- 3: C1-C2-C3-C4 6°; C2-C3-S5-C6 -162°; C3-S5-C6-C7 -158°; C6-C7-C8-C9 -26° | 1.34
- 4: C1-C2-C3-C4 4°; C2-C3-S5-C6 -159°; C3-S5-C6-C7 173°; C6-C7-C8-C9 -162° | 1.55
- 5: C1-C2-C3-C4 -124°; C2-C3-S5-C6 -172°; C3-S5-C6-C7 -159°; C6-C7-C8-C9 -27° | 1.59